Bond lengths and angles, calculated (gas phase, atoms numbered as in the SMILES, hydrogens last)

**CO[C@@]1(NS(=O)(=O)[C@@H]2COCO2)OC[C@]2(Br)CC[C@H](NN)[C@@H]21**

bond,length (Å)
C1-O2,1.425
O2-C3,1.391
C3-N4,1.445
N4-S5,1.621
S5=O6,1.428
S5=O7,1.430
S5-C8,1.799
C8-C9,1.545
C9-O10,1.420
O10-C11,1.396
C11-O12,1.422
C3-O13,1.419
O13-C14,1.423
C14-C15,1.522
C15-Br16,1.950
C15-C17,1.548
C17-C18,1.532
C18-C19,1.521
C19-N20,1.457
N20-N21,1.428
C19-C22,1.531
C22-C3,1.558
O12-C8,1.407
C22-C15,1.548

angle,value (degrees)
C1-O2-C3,116.8
O2-C3-N4,113.6
O2-C3-O13,110.9
O2-C3-C22,103.0
N4-C3-O13,108.2
N4-C3-C22,114.6
O13-C3-C22,106.3
C3-N4-S5,128.3
N4-S5-O6,110.5
N4-S5-O7,104.9
N4-S5-C8,108.3
O6-S5-O7,121.1
O6-S5-C8,104.7
O7-S5-C8,106.8

**CO[C@@]1(NS(=O)(=O)[C@@H]2COCO2)OC[C@]2(Br)CC[C@H](NN)[C@H]21**

bond,length (Å)
C1-O2,1.426
O2-C3,1.387
C3-N4,1.462
N4-S5,1.622
S5=O6,1.428
S5=O7,1.431
S5-C8,1.797
C8-C9,1.543
C9-O10,1.419
O10-C11,1.397
C11-O12,1.423
C3-O13,1.416
O13-C14,1.441
C14-C15,1.511
C15-Br16,1.978
C15-C17,1.519
C17-C18,1.558
C18-C19,1.559
C19-N20,1.457
N20-N21,1.431
C19-C22,1.515
C22-C3,1.515
O12-C8,1.405
C22-C15,1.514

angle,value (degrees)
C1-O2-C3,115.4
O2-C3-N4,105.8
O2-C3-O13,112.0
O2-C3-C22,111.1
N4-C3-O13,110.0
N4-C3-C22,114.1
O13-C3-C22,103.9
C3-N4-S5,127.0
N4-S5-O6,107.2
N4-S5-O7,109.4
N4-S5-C8,103.5
O6-S5-O7,121.8
O6-S5-C8,107.4
O7-S5-C8,105.9

**CC(=O)O[C@@H](CC(=O)O)c1ccco1**

bond,length (Å)
C1-C2,1.499
C2=O3,1.203
C2-O4,1.351
O4-C5,1.448
C5-C6,1.516
C6-C7,1.502
C7=O8,1.202
C7-O9,1.347
C5-C10,1.485
C10:C11,1.355
C11:C12,1.431
C12:C13,1.355
C13:O14,1.359
O14:C10,1.366

angle,value (degrees)
C1-C2-O3,125.7
C1-C2-O4,110.7
O3-C2-O4,123.6
C2-O4-C5,115.4
O4-C5-C6,104.8
O4-C5-C10,110.6
C6-C5-C10,113.1
C5-C6-C7,111.8
C6-C7-O8,125.6
C6-C7-O9,111.4
O8-C7-O9,122.9
C5-C10-C11,132.8
C5-C10-O14,116.9
C11-C10-O14,110.3

**CCc1ccc(Cc2ccccc2)cn1**

bond,length (Å)
C1-C2,1.527
C2-C3,1.502
C3:C4,1.396
C4:C5,1.385
C5:C6,1.393
C6-C7,1.508
C7-C8,1.508
C8:C9,1.396
C9:C10,1.388
C10:C11,1.393
C11:C12,1.389
C12:C13,1.393
C6:C14,1.391
C14:N15,1.335
N15:C3,1.337
C13:C8,1.392

angle,value (degrees)
C1-C2-C3,111.4
C2-C3-C4,121.8
C2-C3-N15,116.4
C4-C3-N15,121.8
C3-C4-C5,119.5
C4-C5-C6,119.3
C5-C6-C7,121.9
C5-C6-C14,116.9
C7-C6-C14,121.3
C6-C7-C8,112.8
C7-C8-C9,120.2
C7-C8-C13,121.1
C9-C8-C13,118.7
C8-C9-C10,120.7

**NC/C=C/C=C/C=C\C(N)=O**

bond,length (Å)
N1-C2,1.464
C2-C3,1.493
C3=C4,1.341
C4-C5,1.446
C5=C6,1.349
C6-C7,1.444
C7=C8,1.348
C8-C9,1.482
C9-N10,1.364
C9=O11,1.220

angle,value (degrees)
N1-C2-C3,109.6
C2-C3-C4,124.0
C3-C4-C5,123.6
C4-C5-C6,123.5
C5-C6-C7,121.2
C6-C7-C8,127.6
C7-C8-C9,125.4
C8-C9-N10,113.7
C8-C9-O11,125.0
N10-C9-O11,121.3